Conformers (calculated, gas phase, atoms numbered as in the SMILES, hydrogens last, ±0.1 kcal/mol):

CN(/C=C/C(F)F)C[N+](=O)[O-]

conformer: shape | energy above the lowest (kcal/mol)
- 1: C1-N2-C3-C4 5°; C3-C4-C5-F6 -122°; C1-N2-C8-N9 73°; N2-C8-N9-O10 -177° | 0.00
- 2: C1-N2-C3-C4 157°; C3-C4-C5-F6 -1°; C1-N2-C8-N9 -82°; N2-C8-N9-O10 -160° | 0.81
- 3: C1-N2-C3-C4 -6°; C3-C4-C5-F6 -126°; C1-N2-C8-N9 -76°; N2-C8-N9-O10 66° | 0.98
- 4: C1-N2-C3-C4 -7°; C3-C4-C5-F6 -6°; C1-N2-C8-N9 -73°; N2-C8-N9-O10 78° | 1.93

CN(/C=C\C(F)F)C[N+](=O)[O-]

- 1: C1-N2-C3-C4 168°; C3-C4-C5-F6 -57°; C1-N2-C8-N9 -75°; N2-C8-N9-O10 177° | 0.00
- 2: C1-N2-C3-C4 -10°; C3-C4-C5-F6 -63°; C1-N2-C8-N9 -76°; N2-C8-N9-O10 -10° | 0.39
- 3: C1-N2-C3-C4 -5°; C3-C4-C5-F6 159°; C1-N2-C8-N9 -76°; N2-C8-N9-O10 -98° | 0.94
- 4: C1-N2-C3-C4 168°; C3-C4-C5-F6 -176°; C1-N2-C8-N9 -72°; N2-C8-N9-O10 -93° | 1.44

COc1ccc([C@H](O)[C@H](O)CN(C)C)cc1

- 1: C1-O2-C3-C4 179°; C5-C6-C7-O8 -165°; C6-C7-O8-H23 -168°; C6-C7-C9-O10 177°; C7-C9-O10-H25 -149°; hydrogen bond O8-H···O10 2.17 Å; hydrogen bond O10-H···N12 2.04 Å | 0.00
- 2: C1-O2-C3-C4 -179°; C5-C6-C7-O8 20°; C6-C7-O8-H23 -168°; C6-C7-C9-O10 177°; C7-C9-O10-H25 -148°; hydrogen bond O8-H···O10 2.18 Å; hydrogen bond O10-H···N12 2.04 Å | 0.14
- 3: C1-O2-C3-C4 1°; C5-C6-C7-O8 -144°; C6-C7-O8-H23 -166°; C6-C7-C9-O10 -57°; C7-C9-O10-H25 53°; hydrogen bond O8-H···N12 1.90 Å | 0.90
- 4: C1-O2-C3-C4 180°; C5-C6-C7-O8 -131°; C6-C7-O8-H23 -85°; C6-C7-C9-O10 73°; C7-C9-O10-H25 -155°; hydrogen bond O8-H···O10 2.15 Å; hydrogen bond O10-H···N12 2.11 Å | 2.64
- 5: C1-O2-C3-C4 1°; C5-C6-C7-O8 -149°; C6-C7-O8-H23 -162°; C6-C7-C9-O10 -63°; C7-C9-O10-H25 153°; hydrogen bond O8-H···N12 1.87 Å | 4.14

COc1ccc([C@H](O)[C@@H](O)CN(C)C)cc1

- 1: C1-O2-C3-C4 -2°; C5-C6-C7-O8 43°; C6-C7-O8-H23 -168°; C6-C7-C9-O10 175°; C7-C9-O10-H25 151°; hydrogen bond O8-H···O10 2.17 Å; hydrogen bond O10-H···N12 2.09 Å | 0.00
- 2: C1-O2-C3-C4 0°; C5-C6-C7-O8 -138°; C6-C7-O8-H23 -167°; C6-C7-C9-O10 175°; C7-C9-O10-H25 150°; hydrogen bond O8-H···O10 2.16 Å; hydrogen bond O10-H···N12 2.08 Å | 0.01
- 3: C1-O2-C3-C4 -1°; C5-C6-C7-O8 -139°; C6-C7-O8-H23 -167°; C6-C7-C9-O10 175°; C7-C9-O10-H25 152°; hydrogen bond O8-H···O10 2.17 Å; hydrogen bond O10-H···N12 2.10 Å | 0.02
- 4: C1-O2-C3-C4 180°; C5-C6-C7-O8 -81°; C6-C7-O8-H23 -76°; C6-C7-C9-O10 75°; C7-C9-O10-H25 145°; hydrogen bond O8-H···O10 2.23 Å; hydrogen bond O10-H···N12 2.05 Å | 1.48
- 5: C1-O2-C3-C4 179°; C5-C6-C7-O8 -73°; C6-C7-O8-H23 178°; C6-C7-C9-O10 74°; C7-C9-O10-H25 24°; hydrogen bond O8-H···N12 1.95 Å; hydrogen bond O10-H···O8 2.09 Å | 2.59

COC(=O)CSc1noc(C(=O)O)n1

- 1: C1-O2-C3-O4 1°; O2-C3-C5-S6 166°; C3-C5-S6-C7 -68°; C5-S6-C7-N8 -3°; O9-C10-C11-O12 -2°; hydrogen bond O13-H···N14 2.18 Å | 0.00
- 2: C1-O2-C3-O4 0°; O2-C3-C5-S6 179°; C3-C5-S6-C7 -180°; C5-S6-C7-N8 -1°; O9-C10-C11-O12 1°; hydrogen bond O13-H···N14 2.18 Å | 0.25
- 3: C1-O2-C3-O4 -1°; O2-C3-C5-S6 -168°; C3-C5-S6-C7 69°; C5-S6-C7-N8 2°; O9-C10-C11-O12 0° | 0.62
- 4: C1-O2-C3-O4 0°; O2-C3-C5-S6 177°; C3-C5-S6-C7 -179°; C5-S6-C7-N8 -1°; O9-C10-C11-O12 -1° | 0.88
- 5: C1-O2-C3-O4 -2°; O2-C3-C5-S6 -173°; C3-C5-S6-C7 64°; C5-S6-C7-N8 -171°; O9-C10-C11-O12 179° | 1.21

N#CCNC(=O)CN

- 1: C2-C3-N4-C5 -113°; C3-N4-C5-O6 -3°; N4-C5-C7-N8 -16°; C5-C7-N8-H14 -88° | 0.00
- 2: C2-C3-N4-C5 106°; C3-N4-C5-O6 5°; N4-C5-C7-N8 -12°; C5-C7-N8-H14 150° | 0.14
- 3: C2-C3-N4-C5 -101°; C3-N4-C5-O6 -6°; N4-C5-C7-N8 -173°; C5-C7-N8-H14 63° | 2.66
- 4: C2-C3-N4-C5 -173°; C3-N4-C5-O6 4°; N4-C5-C7-N8 -175°; C5-C7-N8-H14 62° | 3.07